# Conformers, computed (isolated molecules, atoms numbered as in the SMILES, hydrogens last, ±0.1 kcal/mol)

## CCCOC(=O)c1cccc(C=O)c1

conformer	shape	relative energy (kcal/mol)
1	C1-C2-C3-O4 63°; C2-C3-O4-C5 -179°; C3-O4-C5-O6 0°; O4-C5-C7-C8 -1°; C10-C11-C12-O13 0°	0.00
2	C1-C2-C3-O4 -63°; C2-C3-O4-C5 179°; C3-O4-C5-O6 0°; O4-C5-C7-C8 -180°; C10-C11-C12-O13 0°	0.01
3	C1-C2-C3-O4 -59°; C2-C3-O4-C5 -83°; C3-O4-C5-O6 -2°; O4-C5-C7-C8 -2°; C10-C11-C12-O13 0°	0.14
4	C1-C2-C3-O4 180°; C2-C3-O4-C5 179°; C3-O4-C5-O6 0°; O4-C5-C7-C8 0°; C10-C11-C12-O13 0°	0.14
5	C1-C2-C3-O4 177°; C2-C3-O4-C5 84°; C3-O4-C5-O6 2°; O4-C5-C7-C8 -179°; C10-C11-C12-O13 0°	0.15

## CC(C)(C)c1c(/N=N/c2cnccn2)nnnc1S(N)(=O)=O

conformer	shape	relative energy (kcal/mol)
1	C1-C2-C5-C6 -36°; C5-C6-N7-N8 140°; N7-N8-C9-C10 -156°; N17-C18-S19-N20 -22°; C18-S19-N20-H35 -72°	0.00
2	C1-C2-C5-C6 -86°; C5-C6-N7-N8 -136°; N7-N8-C9-C10 30°; N17-C18-S19-N20 23°; C18-S19-N20-H35 -57°	0.79
3	C1-C2-C5-C6 155°; C5-C6-N7-N8 102°; N7-N8-C9-C10 -158°; N17-C18-S19-N20 22°; C18-S19-N20-H35 71°	0.84

## CC(C)(C)c1c(/N=N\c2cnccn2)nnnc1S(N)(=O)=O

conformer	shape	relative energy (kcal/mol)
1	C1-C2-C5-C6 -89°; C5-C6-N7-N8 -137°; N7-N8-C9-C10 -147°; N17-C18-S19-N20 22°; C18-S19-N20-H35 -56°	0.00
2	C1-C2-C5-C6 -170°; C5-C6-N7-N8 -125°; N7-N8-C9-C10 -147°; N17-C18-S19-N20 -17°; C18-S19-N20-H35 -68°	0.96